Electron affinities of radicals, calculated (isolated molecules, 298.15 K, ±0.02 eV)

radical: anion, electron affinity (eV)
C[CH]C(=O)OCCC: C[CH-]C(=O)OCCC, 1.506
CC[CH]C(=O)OCc1ccccc1: CC[CH-]C(=O)OCc1ccccc1, 1.768
CCCOC(=O)[CH]Br: CCCOC(=O)[CH-]Br, 2.035
CC[CH]C(=O)OC[N+](=O)[O-]: CC[CH-]C(=O)OC[N+](=O)[O-], 2.252